Calculated positions (Å), displacements from the relaxed shape (Å), forces (eV/Å, ±0.009) and work on the way back, half of force times distance (eV), distorted molecules. Atoms in the order of the SMILES, hydrogens last

C=C(CO/C=C/CF)C(F)F:

atom x y z dx dy dz Fx Fy Fz work
C1 -2.676 -0.848 -0.768 -0.021 0.023 0.007 0.969 -2.000 1.127 0.029
C2 -1.554 -1.302 -0.106 0.013 0.003 0.037 -3.003 0.550 -2.351 0.062
C3 -0.314 -0.528 0.026 0.004 -0.023 -0.029 0.274 0.825 0.898 0.022
O4 -0.491 0.791 -0.495 0.012 0.007 -0.002 -1.014 -1.463 0.041 0.011
C5 0.539 1.609 -0.357 -0.012 -0.012 0.038 -0.062 2.254 -1.566 0.043
C6 1.741 1.351 0.140 -0.009 -0.024 0.002 1.144 0.863 -0.041 0.016
C7 2.824 2.438 0.134 0.033 0.005 -0.005 -2.971 -0.888 0.339 0.052
F8 3.051 2.792 1.430 -0.005 -0.063 -0.013 0.346 0.621 0.970 0.027
C9 -1.587 -2.691 0.386 -0.044 -0.008 -0.043 5.068 1.750 2.293 0.168
F10 -0.502 -3.407 -0.070 0.009 -0.008 0.029 -0.504 0.097 -0.653 0.012
F11 -1.292 -2.640 1.754 0.032 -0.004 -0.019 -0.877 -0.101 -0.343 0.011
H12 -3.565 -1.526 -0.866 -0.046 -0.015 0.013 0.976 0.824 0.109 0.028
H13 -2.697 0.111 -1.225 0.002 -0.011 -0.031 -0.105 0.551 -0.122 0.001
H14 -0.064 -0.440 1.082 0.022 -0.009 -0.040 0.013 0.001 0.258 0.005
H15 0.529 -1.034 -0.417 0.005 -0.030 0.018 0.281 -0.118 -0.549 0.002
H16 0.269 2.597 -0.874 -0.045 0.014 -0.043 0.669 -1.406 1.028 0.047
H17 1.965 0.404 0.600 -0.036 -0.020 0.014 0.176 -0.065 0.032 0.002
H18 3.722 2.098 -0.250 -0.014 0.023 0.015 1.753 -0.730 -0.897 0.027
H19 2.467 3.293 -0.428 0.001 -0.012 -0.002 0.012 0.233 -0.029 0.001
H20 -2.419 -3.225 0.231 0.047 0.007 -0.022 -3.147 -1.800 -0.545 0.074

Sum of the work: 0.641 eV. Energy above the relaxed shape: 0.636 eV

C=C[C@@H](Cc1ccccc1)N/C=C/OC(C)=O:

atom x y z dx dy dz Fx Fy Fz work
C1 -1.849 -2.650 0.814 0.000 0.000 0.000 0.001 -0.001 -0.007 0.000
C2 -1.481 -1.494 1.362 0.000 0.000 0.000 -0.016 0.030 0.093 0.000
C3 -1.044 -0.292 0.574 0.000 0.000 0.000 -0.579 0.852 3.031 0.000
C4 -2.161 0.762 0.597 0.000 0.000 0.000 -0.045 0.016 0.073 0.000
C5 -1.807 2.004 -0.174 0.000 0.000 0.000 0.002 -0.002 0.021 0.000
C6 -1.460 3.184 0.483 0.000 0.000 0.000 0.010 0.019 -0.016 0.000
C7 -1.088 4.318 -0.236 0.000 0.000 0.000 -0.004 -0.013 0.050 0.000
C8 -1.062 4.284 -1.623 0.000 0.000 0.000 0.007 0.022 -0.058 0.000
C9 -1.412 3.113 -2.290 0.000 0.000 0.000 -0.004 -0.015 -0.004 0.000
C10 -1.780 1.984 -1.570 0.000 0.000 0.000 0.014 0.011 -0.023 0.000
N11 0.158 0.291 1.144 0.000 0.000 0.000 0.074 0.021 0.096 0.000
C12 1.382 -0.332 0.911 0.000 0.000 0.000 -0.001 0.004 -0.016 0.000
C13 1.560 -1.555 0.408 0.000 0.000 0.000 -0.011 0.015 0.009 0.000
O14 2.870 -2.021 0.321 0.000 0.000 0.000 0.029 -0.002 0.000 0.000
C15 3.045 -3.242 -0.227 0.000 0.000 0.000 -0.053 0.001 -0.005 0.000
C16 4.503 -3.581 -0.301 0.000 0.000 0.000 0.032 -0.010 0.018 0.000
O17 2.145 -3.939 -0.619 0.000 0.000 0.000 0.023 0.006 0.008 0.000
H18 -2.196 -3.475 1.418 0.000 0.000 0.000 0.005 0.000 -0.005 0.000
H19 -1.800 -2.804 -0.257 0.000 0.000 0.000 -0.004 -0.003 -0.001 0.000
H20 -1.513 -1.356 2.437 0.000 0.000 0.000 -0.007 -0.013 0.004 0.000
H21 -0.885 -0.572 -0.387 -0.014 0.024 0.083 0.551 -0.939 -3.258 0.150
H22 -2.375 1.016 1.637 0.000 0.000 0.000 -0.009 0.003 -0.008 0.000
H23 -3.058 0.301 0.181 0.000 0.000 0.000 0.012 0.003 0.001 0.000
H24 -1.487 3.217 1.565 0.000 0.000 0.000 -0.001 -0.004 -0.009 0.000
H25 -0.822 5.224 0.289 0.000 0.000 0.000 -0.004 -0.001 0.002 0.000
H26 -0.776 5.164 -2.184 0.000 0.000 0.000 -0.009 -0.026 0.016 0.000
H27 -1.399 3.081 -3.371 0.000 0.000 0.000 0.000 0.003 0.012 0.000
H28 -2.052 1.076 -2.095 0.000 0.000 0.000 -0.001 0.003 0.001 0.000
H29 0.213 1.285 0.978 0.000 0.000 0.000 0.003 0.024 0.004 0.000
H30 2.247 0.244 1.209 0.000 0.000 0.000 0.002 -0.004 -0.007 0.000
H31 0.799 -2.247 0.094 0.000 0.000 0.000 -0.005 -0.008 -0.005 0.000
H32 4.930 -3.091 -1.175 0.000 0.000 0.000 0.002 0.003 0.007 0.000
H33 5.027 -3.220 0.579 0.000 0.000 0.000 -0.010 -0.012 -0.023 0.000
H34 4.617 -4.654 -0.407 0.000 0.000 0.000 -0.005 0.012 -0.002 0.000

Sum of the work: 0.150 eV. Energy above the relaxed shape: 0.137 eV

O=C(O)[C@@H](Cc1ccco1)Oc1ccccc1:

atom x y z dx dy dz Fx Fy Fz work
O1 -0.089 -2.535 -2.332 0.000 0.000 0.000 -1.900 -9.473 -2.128 0.000
C2 0.121 -1.471 -2.117 -0.019 -0.093 -0.019 2.333 11.414 2.662 0.578
O3 0.162 -0.417 -3.032 0.000 0.000 0.000 -0.214 -1.354 0.140 0.000
C4 0.504 -0.861 -0.715 0.000 0.000 0.000 -0.157 -0.666 -0.381 0.000
C5 2.025 -0.895 -0.564 0.000 0.000 0.000 -0.135 0.010 -0.032 0.000
C6 2.450 -0.603 0.827 0.000 0.000 0.000 0.037 0.012 -0.021 0.000
C7 3.148 0.408 1.400 0.000 0.000 0.000 -0.039 -0.065 0.023 0.000
C8 3.219 0.105 2.800 0.000 0.000 0.000 0.014 0.024 -0.027 0.000
C9 2.556 -1.063 2.963 0.000 0.000 0.000 -0.019 -0.022 0.039 0.000
O10 2.078 -1.514 1.771 0.000 0.000 0.000 0.019 0.017 -0.004 0.000
O11 0.101 0.468 -0.499 0.000 0.000 0.000 -0.062 -0.240 -0.207 0.000
C12 -1.241 0.714 -0.396 0.000 0.000 0.000 0.052 -0.047 -0.035 0.000
C13 -1.587 2.049 -0.194 0.000 0.000 0.000 0.017 0.017 0.010 0.000
C14 -2.919 2.405 -0.075 0.000 0.000 0.000 -0.039 -0.004 0.008 0.000
C15 -3.920 1.437 -0.157 0.000 0.000 0.000 -0.011 0.034 0.008 0.000
C16 -3.566 0.113 -0.359 0.000 0.000 0.000 0.026 -0.025 -0.005 0.000
C17 -2.227 -0.262 -0.481 0.000 0.000 0.000 -0.014 0.031 -0.001 0.000
H18 -0.057 -0.848 -3.869 0.000 0.000 0.000 0.019 0.280 -0.184 0.000
H19 0.051 -1.538 0.010 0.000 0.000 0.000 0.016 0.047 0.161 0.000
H20 2.460 -0.158 -1.236 0.000 0.000 0.000 0.004 0.002 -0.009 0.000
H21 2.374 -1.886 -0.862 0.000 0.000 0.000 0.031 -0.012 0.004 0.000
H22 3.553 1.263 0.891 0.000 0.000 0.000 0.012 0.023 -0.016 0.000
H23 3.697 0.680 3.572 0.000 0.000 0.000 -0.001 0.000 0.009 0.000
H24 2.342 -1.678 3.817 0.000 0.000 0.000 0.003 0.009 -0.010 0.000
H25 -0.798 2.785 -0.133 0.000 0.000 0.000 -0.001 -0.002 -0.003 0.000
H26 -3.181 3.442 0.083 0.000 0.000 0.000 0.006 -0.009 -0.004 0.000
H27 -4.960 1.716 -0.064 0.000 0.000 0.000 0.020 -0.004 -0.002 0.000
H28 -4.329 -0.649 -0.425 0.000 0.000 0.000 -0.014 -0.004 -0.002 0.000
H29 -1.986 -1.303 -0.639 0.000 0.000 0.000 0.000 0.004 0.010 0.000

Sum of the work: 0.578 eV. Energy above the relaxed shape: 0.532 eV

NCC/C=C\C(=O)OO:

atom x y z dx dy dz Fx Fy Fz work
N1 0.024 -0.081 1.987 0.000 0.000 0.000 0.013 0.034 0.007 0.000
C2 0.383 -1.412 1.519 0.000 0.000 0.000 0.023 -0.037 0.000 0.000
C3 0.522 -1.417 -0.004 0.000 0.000 0.000 -0.026 0.025 -0.003 0.000
C4 -0.753 -1.031 -0.679 0.000 0.000 0.000 -0.027 -0.044 0.012 0.000
C5 -1.081 0.156 -1.202 0.000 0.000 0.000 0.143 -0.009 0.063 0.000
C6 -0.207 1.334 -1.194 0.000 0.000 0.000 -0.762 0.180 -0.502 0.000
O7 0.866 1.495 -0.654 0.000 0.000 0.000 0.622 0.327 0.218 0.000
O8 -0.781 2.321 -1.917 0.000 0.000 0.000 0.580 -0.056 0.371 0.000
O9 0.049 3.490 -1.914 0.000 0.000 0.000 3.231 -1.120 2.261 0.000
H10 0.003 -0.049 2.997 0.000 0.000 0.000 -0.004 -0.001 -0.005 0.000
H11 0.709 0.597 1.674 0.000 0.000 0.000 -0.009 -0.013 0.011 0.000
H12 1.322 -1.794 1.938 0.000 0.000 0.000 -0.009 0.008 0.000 0.000
H13 -0.407 -2.103 1.819 0.000 0.000 0.000 -0.007 0.000 -0.003 0.000
H14 0.792 -2.425 -0.320 0.000 0.000 0.000 0.014 -0.004 0.000 0.000
H15 1.326 -0.744 -0.289 0.000 0.000 0.000 0.011 -0.009 0.000 0.000
H16 -1.512 -1.805 -0.732 0.000 0.000 0.000 0.004 0.008 -0.002 0.000
H17 -2.046 0.303 -1.665 0.000 0.000 0.000 0.020 0.038 -0.006 0.000
H18 1.017 3.067 -1.200 0.223 -0.098 0.165 -3.816 0.671 -2.423 0.658

Sum of the work: 0.658 eV. Energy above the relaxed shape: 0.950 eV